# Calculated deprotonation enthalpies of COC1CC(CO)CO1 (isolated molecules, 298.15 K, ±0.02 eV)

| ion formed | atom | deprotonation enthalpy (eV) |
| --- | --- | --- |
| COC1CC(C[O-])CO1 | O | 16.088 |